Proton affinities (calculated, gas phase, 298.15 K, ±0.4 kcal/mol)

**ONc1nncnc1O**

ion formed,atom,proton affinity (kcal/mol)
ONc1n[nH+]cnc1O,N,218.6
ONc1[nH+]ncnc1O,N,218.5
ONc1nnc[nH+]c1O,N,204.0
O[NH2+]c1nncnc1O,N,194.7
ONc1nncnc1[OH2+],O,170.6

**ONc1nncs1**

ion formed,atom,proton affinity (kcal/mol)
ONc1[nH+]ncs1,N,216.4
ONc1n[nH+]cs1,N,215.3
O[NH2+]c1nncs1,N,189.1

**ONc1nnn[nH]1**

ion formed,atom,proton affinity (kcal/mol)
ONc1[nH]nn[nH+]1,N,207.8
ONc1n[nH+]n[nH]1,N,207.3
ONc1nn[nH+][nH]1,N,194.8
O[NH2+]c1nnn[nH]1,N,176.4

**ONc1nnns1**

ion formed,atom,proton affinity (kcal/mol)
ONc1[nH+]nns1,N,204.2
ONc1n[nH+]ns1,N,203.2
ONc1nn[nH+]s1,N,199.1
O[NH2+]c1nnns1,N,177.3

**ONc1nnsc1Cl**

ion formed,atom,proton affinity (kcal/mol)
ONc1[nH+]nsc1Cl,N,208.8
ONc1n[nH+]sc1Cl,N,200.5
O[NH2+]c1nnsc1Cl,N,193.9

**ONc1nnsn1**

ion formed,atom,proton affinity (kcal/mol)
ONc1nsn[nH+]1,N,203.1
ONc1nns[nH+]1,N,195.9
ONc1n[nH+]sn1,N,192.0
O[NH2+]c1nnsn1,N,187.1
[OH2+]Nc1nnsn1,O,171.2

**Oc1cc(F)co1**

ion formed,atom,proton affinity (kcal/mol)
[OH2+]c1cc(F)co1,O,161.3

**Oc1cc[nH]c1**

ion formed,atom,proton affinity (kcal/mol)
[OH2+]c1cc[nH]c1,O,183.3